Calculated positions (Å) and forces (eV/Å, ±0.009), a distorted molecule. Atoms in the order of the SMILES, hydrogens last

## COC(=O)C[C@H](Br)CC(C)=O

Energy above the relaxed shape: 0.519 eV

22
positions, forces
C 0.587 0.619 -2.882 0.000 -0.026 -0.025
O 0.826 -0.516 -2.037 -0.019 -0.003 0.021
C -0.166 -0.796 -1.192 -0.034 0.023 -0.028
O -1.230 -0.221 -1.181 0.046 -0.033 0.010
C 0.217 -1.882 -0.218 -0.063 0.035 -0.005
C 0.829 -1.272 1.041 0.109 0.037 0.235
Br 1.245 -2.742 2.262 0.007 -0.022 -0.022
C -0.078 -0.279 1.742 1.046 0.463 3.035
C -0.047 1.096 1.092 0.124 0.036 0.217
C -1.248 1.965 1.325 -0.021 -0.056 0.017
O 0.908 1.463 0.439 -0.058 -0.050 0.007
H -0.301 0.457 -3.488 0.011 0.004 0.011
H 1.469 0.706 -3.504 -0.001 0.001 -0.003
H 0.458 1.506 -2.269 -0.004 0.020 0.016
H -0.686 -2.428 0.049 0.003 0.000 -0.007
H 0.931 -2.559 -0.679 0.011 0.000 0.011
H 1.787 -0.811 0.820 -0.018 -0.002 0.000
H -1.102 -0.649 1.788 0.050 0.016 0.198
H 0.322 -0.104 2.979 -1.202 -0.475 -3.652
H -1.552 1.933 2.371 0.014 0.000 -0.020
H -1.039 2.984 1.019 0.004 0.019 -0.008
H -2.068 1.561 0.728 -0.005 0.012 -0.006